Isomers (computed, isolated molecules, 298.15 K):

**C7H9F6NO2 (±0.011 eV)**

isomer: ΔH relative to the lowest isomer listed (eV)
FC(F)(F)O[C@H]1CC[C@@H](OC(F)(F)F)NC1: 0.000
FC(F)(F)O[C@H]1CC[C@H](OC(F)(F)F)NC1: 0.018

**C10H11BrO (±0.02 eV)**

CC(=O)c1cccc(CCBr)c1: 0.000
CCCC(=O)c1cccc(Br)c1: 0.145
CCc1cccc(C(=O)CBr)c1: 0.160
OCc1cccc(/C=C/CBr)c1: 0.801
OCC/C=C/c1cccc(Br)c1: 0.820
OCCc1cccc(/C=C/Br)c1: 0.834
COc1cccc(/C=C/CBr)c1: 1.055
COC/C=C/c1cccc(Br)c1: 1.306

**C13H20N4O7 (±0.015 eV)**

O=C(Oc1cnc(O)c(N(O)CCO)c1)[C@H]1NCOCC[C@H]1NO: 0.000
O=C(Oc1cnc(O)c(N(O)CCO)c1)[C@H]1NCOCC[C@@H]1NO: 0.050

**C9H14F3NOS (±0.011 eV)**

FC(F)(F)O[C@H]1CC[C@@H]2CNC[C@@H]2SC1: 0.000
FC(F)(F)O[C@H]1CC[C@H]2CNC[C@H]2SC1: 0.045
FC(F)(F)O[C@H]1CC[C@H]2CNC[C@@H]2SC1: 0.111
FC(F)(F)O[C@H]1CC[C@@H]2CNC[C@H]2SC1: 0.135